Computed isomers (isolated molecules, 298.15 K)

C7H12N4O3Si (±0.03 eV)

isomer: enthalpy above the lowest of these (eV)
- C[Si](C)(C)n1nnc(C(=O)CC(=O)O)n1: 0.000
- C[Si](C)(C)ONc1cnncc1[N+](=O)[O-]: 4.343

C15H21N3O4 (±0.014 eV)

- CC(=O)c1c([C@H](O)[C@H]2CO[C@@H]3NCC[C@@H]3C2)ncn1C(C)=O: 0.000
- CC(=O)c1c([C@H](O)[C@H]2CO[C@H]3NCC[C@H]3C2)ncn1C(C)=O: 0.027
- CC(=O)c1c([C@H](O)[C@H]2CO[C@H]3NCC[C@@H]3C2)ncn1C(C)=O: 0.196
- CC(=O)c1c([C@H](O)[C@H]2CO[C@@H]3NCC[C@H]3C2)ncn1C(C)=O: 0.199

C8H13NO2S (±0.01 eV)

- O=C[C@H]1CC[C@@H](/C=N/O)CSC1: 0.000
- O=C[C@H]1CC[C@@H](/C=N\O)CSC1: 0.001
- O=C[C@H]1CC[C@H](/C=N\O)CSC1: 0.006
- O=C[C@H]1CC[C@H](/C=N/O)CSC1: 0.008

C11H14N4O6S (±0.014 eV)

- Nc1cc(S)ccc1NC(=O)N[C@H]1COO[C@H]1NOC(=O)O: 0.000
- Nc1cc(S)ccc1NC(=O)N[C@H]1COO[C@@H]1NOC(=O)O: 0.107

C9H11NO3 (±0.01 eV)

- CC(=O)[C@H]1C(=O)NC(=O)[C@@H]1C1CC1: 0.000
- CC(=O)[C@H]1C(=O)NC(=O)[C@H]1C1CC1: 0.119

C6H10O2 (±0.008 eV)

- C=CCOC/C=C\O: 0.000
- C=CCOC/C=C/O: 0.103

C6H5F2NO3 (±0.01 eV)

- O=C[C@H]1C(=O)NC(=O)[C@@H]1C(F)F: 0.000
- O=C[C@H]1C(=O)NC(=O)[C@H]1C(F)F: 0.211

C10H16ClFN6 (±0.012 eV)

- CN[C@H]1C[C@@H](N(C)c2nccnn2)C[C@@](F)(Cl)N1: 0.000
- CN[C@H]1C[C@@H](N(C)c2nccnn2)C[C@](F)(Cl)N1: 0.003
- CN[C@H]1C[C@H](N(C)c2nccnn2)C[C@@](F)(Cl)N1: 0.141
- CN[C@H]1C[C@H](N(C)c2nccnn2)C[C@](F)(Cl)N1: 0.202